**Reaction energies, calculated (gas phase, 298.15 K, ±0.9 kcal/mol)**

| reaction | type | reaction enthalpy (kcal/mol) | ΔG (kcal/mol) | log10 K |
| --- | --- | --- | --- | --- |
| CC(CCl)n1cc(N)c(C=CF)n1 + BrBr (bromine) -> CC(CCl)n1cc(N)c(C(Br)C(F)Br)n1 | addition of bromine to the C=C bond | -26.2 | -14.4 | 10.5 |
| CC(CCl)n1cc(N)c(C=CF)n1 + [H][H] (hydrogen) -> CC(CCl)n1cc(N)c(CCF)n1 | hydrogenation of the C=C bond | -28.7 | -20.1 | 14.8 |
| CC(CF)(CBr)c1ccnnc1OC(F)(F)F + N (ammonia) -> CC(CN)(CF)c1ccnnc1OC(F)(F)F + Br (hydrogen bromide) | exchange of bromine for amino | 4.5 | 4.5 | -3.3 |
| CC(CF)(CBr)c1ccnnc1OC(F)(F)F + ClCl (chlorine) -> FCC(CCl)(CBr)c1ccnnc1OC(F)(F)F + Cl (hydrogen chloride) | chlorination of a saturated carbon | -26.6 | -25.9 | 19.0 |
| CC(CF)(CS(N)(=O)=O)n1nnnc1[N+](=O)[O-] + C (methane) -> CC(CF)n1nnnc1[N+](=O)[O-] + CCS(N)(=O)=O | exchange of groups with methane | -0.8 | -5.1 | 3.7 |
| CC(CF)(CS(N)(=O)=O)n1nnnc1[N+](=O)[O-] + 3 [H][H] (hydrogen) -> CC(CF)(CS(N)(=O)=O)n1nnnc1N + 2 O (water) | reduction of the nitro group with hydrogen | -128.5 | -125.6 | 92.1 |